**Proton affinities (calculated, isolated molecules, 298.15 K, ±0.02 eV)**

NCC1CCC(=O)O1

ion formed	atom	proton affinity (eV)
[NH3+]CC1CCC(=O)O1	N	9.350
NCC1CCC(=[OH+])O1	O	8.984

CS(=O)C(C)(N)C#N

ion formed	atom	proton affinity (eV)
CS(=[OH+])C(C)(N)C#N	O	8.908
CS(=O)C(C)([NH3+])C#N	N	8.866
CS(=O)C(C)(N)C#[NH+]	N	8.092

O=C1CCC([N+](=O)[O-])CC1[N+](=O)[O-]

ion formed	atom	proton affinity (eV)
O=[N+]([O-])C1CCC(=[OH+])C([N+](=O)[O-])C1	O	8.041

CC(=O)OC1COC(S)C1

ion formed	atom	proton affinity (eV)
CC(=[OH+])OC1COC(S)C1	O	8.879
CC(=O)OC1COC([SH2+])C1	S	8.497
CC(=O)[OH+]C1COC(S)C1	O	8.230

CCCOC(=O)CC(C)(C)C

ion formed	atom	proton affinity (eV)
CCCOC(=[OH+])CC(C)(C)C	O	8.903
CCC[OH+]C(=O)CC(C)(C)C	O	8.142

C#CC(C)N

ion formed	atom	proton affinity (eV)
C#CC(C)[NH3+]	N	9.330